Calculated positions (Å) and forces (eV/Å, ±0.009), distorted molecules. Atoms in the order of the SMILES, hydrogens last

C=CCO[C@@H](C=C)c1ccccc1

Energy above the relaxed shape: 1.940 eV

C1: at (0.218, 3.653, -0.672); force (-0.015, -0.025, 0.012)
C2: at (1.180, 2.993, -0.032); force (0.011, -0.002, -0.003)
C3: at (1.004, 1.671, 0.637); force (-0.020, -0.003, 0.023)
O4: at (-0.343, 1.265, 0.563); force (-0.235, 1.333, 0.392)
C5: at (-0.548, -0.038, 1.062); force (-1.918, 2.900, 0.888)
C6: at (-2.024, -0.272, 1.201); force (-0.437, 0.151, 0.377)
C7: at (-2.962, 0.631, 0.927); force (0.028, -0.020, 0.014)
C8: at (-0.073, -0.880, 0.056); force (6.133, -9.059, 5.456)
C9: at (-0.106, -1.012, -1.218); force (-1.962, 2.498, -4.272)
C10: at (0.442, -1.979, -2.050); force (0.927, -1.471, 0.100)
C11: at (1.162, -3.042, -1.509); force (-0.538, 0.676, -1.192)
C12: at (1.338, -3.128, -0.134); force (-0.538, 1.026, 1.403)
C13: at (0.797, -2.150, 0.698); force (-1.525, 2.045, -1.894)
H14: at (-0.782, 3.251, -0.736); force (0.000, 0.005, -0.002)
H15: at (0.418, 4.604, -1.142); force (0.005, 0.024, -0.008)
H16: at (2.180, 3.406, 0.024); force (0.003, -0.005, 0.000)
H17: at (1.316, 1.739, 1.687); force (0.007, 0.008, 0.002)
H18: at (1.654, 0.929, 0.156); force (0.013, 0.011, 0.001)
H19: at (-0.085, -0.128, 2.056); force (0.208, -0.338, -0.361)
H20: at (-2.296, -1.266, 1.536); force (0.030, 0.000, -0.019)
H21: at (-4.008, 0.389, 1.038); force (0.001, -0.010, -0.025)
H22: at (-2.697, 1.621, 0.590); force (0.006, 0.023, 0.008)
H23: at (-0.667, -0.183, -1.630); force (-0.093, 0.037, -1.019)
H24: at (0.307, -1.908, -3.120); force (-0.031, 0.059, 0.093)
H25: at (1.586, -3.795, -2.157); force (-0.006, 0.012, -0.041)
H26: at (1.900, -3.947, 0.292); force (0.028, -0.015, 0.063)
H27: at (0.945, -2.209, 1.769); force (-0.081, 0.141, 0.004)

C=CC/C=C/[C@@H](O)Oc1ccccc1

Energy above the relaxed shape: 1.626 eV

C1: at (-1.654, -3.362, -3.698); force (-1.153, 2.874, -0.721)
C2: at (-0.551, -2.805, -3.221); force (2.146, -0.103, 0.449)
C3: at (-0.172, -1.319, -3.309); force (1.094, -0.952, 2.997)
C4: at (0.035, -0.653, -1.890); force (-1.167, -3.681, -2.309)
C5: at (-0.250, -1.341, -0.811); force (-0.819, 1.308, 3.904)
C6: at (-0.103, -0.698, 0.667); force (1.819, -0.548, -3.834)
O7: at (0.602, -1.591, 1.457); force (1.713, -0.406, -0.417)
O8: at (0.602, 0.524, 0.423); force (-0.443, -0.335, 1.321)
C9: at (0.566, 1.445, 1.472); force (-0.878, -4.712, 1.390)
C10: at (0.235, 1.055, 2.827); force (-0.429, 1.407, -0.399)
C11: at (0.127, 1.985, 3.830); force (1.705, 2.436, -0.909)
C12: at (0.588, 3.349, 3.482); force (-1.783, -0.553, 2.966)
C13: at (0.891, 3.697, 2.241); force (0.641, -1.301, -4.045)
C14: at (0.897, 2.650, 1.168); force (1.104, 6.219, 0.917)
H15: at (-2.430, -2.642, -4.112); force (0.863, -1.234, 0.348)
H16: at (-1.848, -4.390, -3.725); force (-0.223, -1.191, 0.171)
H17: at (0.235, -3.475, -2.758); force (-0.883, 0.838, -0.586)
H18: at (0.811, -1.152, -3.753); force (-0.344, -0.281, -0.689)
H19: at (-0.946, -0.785, -3.755); force (-1.075, 0.950, -1.278)
H20: at (0.501, 0.253, -1.877); force (0.922, 2.373, 0.194)
H21: at (-0.738, -2.301, -0.724); force (0.104, -0.143, -0.573)
H22: at (-1.031, -0.484, 1.123); force (-1.039, 0.013, 0.539)
H23: at (1.450, -1.807, 0.958); force (-1.711, 0.417, 0.995)
H24: at (-0.053, 0.086, 3.060); force (-0.258, -1.696, 0.071)
H25: at (-0.156, 1.796, 4.867); force (0.046, -0.292, -0.545)
H26: at (0.531, 4.191, 4.201); force (0.042, -0.955, -0.111)
H27: at (1.101, 4.730, 1.946); force (0.056, -0.471, 0.249)
H28: at (1.170, 2.922, 0.161); force (-0.054, 0.018, -0.092)

COC[C@@H](O)C(=O)Cc1ccncc1

Energy above the relaxed shape: 0.701 eV

C1: at (-1.616, 1.385, 2.820); force (-0.020, 0.022, -0.007)
O2: at (-0.857, 1.007, 1.691); force (-0.011, -0.011, -0.010)
C3: at (0.475, 1.458, 1.793); force (0.000, -0.012, -0.001)
C4: at (1.251, 1.084, 0.533); force (0.016, 0.005, 0.009)
O5: at (2.446, 1.814, 0.529); force (0.000, 0.010, -0.003)
C6: at (1.562, -0.406, 0.466); force (-0.060, -0.030, 0.025)
O7: at (2.718, -0.767, 0.534); force (0.061, 0.006, -0.010)
C8: at (0.427, -1.387, 0.286); force (0.205, -0.121, 0.049)
C9: at (-0.152, -1.258, -1.101); force (-1.959, 1.270, 0.902)
C10: at (0.523, -1.781, -2.201); force (-0.434, 0.245, 0.020)
C11: at (-0.025, -1.618, -3.467); force (0.076, -0.051, 0.008)
N12: at (-1.176, -0.982, -3.703); force (-0.005, 0.062, 0.562)
C13: at (-1.813, -0.483, -2.641); force (-0.379, 0.526, 2.291)
C14: at (-1.414, -0.537, -1.237); force (5.883, -4.617, -8.699)
H15: at (-1.205, 0.947, 3.733); force (0.003, -0.005, 0.005)
H16: at (-1.636, 2.473, 2.929); force (-0.001, -0.010, 0.000)
H17: at (-2.627, 1.020, 2.669); force (0.013, 0.001, 0.005)
H18: at (0.508, 2.548, 1.878); force (0.004, 0.005, 0.006)
H19: at (0.964, 1.035, 2.679); force (0.000, 0.002, -0.005)
H20: at (0.638, 1.346, -0.335); force (-0.002, 0.004, -0.006)
H21: at (3.154, 1.154, 0.545); force (0.002, -0.001, 0.002)
H22: at (-0.344, -1.176, 1.025); force (0.028, -0.016, -0.022)
H23: at (0.835, -2.384, 0.442); force (0.021, -0.001, 0.036)
H24: at (1.460, -2.307, -2.076); force (-0.023, 0.026, 0.060)
H25: at (0.482, -2.018, -4.335); force (-0.002, 0.006, -0.002)
H26: at (-2.745, 0.030, -2.845); force (-0.055, 0.001, -0.232)
H27: at (-1.900, -0.150, -0.516); force (-3.364, 2.680, 5.015)

N/C=C\C(=O)CC(N)=O

Energy above the relaxed shape: 0.427 eV

N1: at (-0.720, -1.944, 2.112); force (2.079, 3.676, -4.527)
C2: at (0.278, -1.013, 2.260); force (-0.876, -1.659, 3.251)
C3: at (0.778, -0.183, 1.345); force (-0.312, 0.255, -1.691)
C4: at (0.287, -0.206, -0.016); force (-0.125, -0.805, 0.335)
O5: at (-0.608, -0.988, -0.379); force (-0.090, 0.077, 0.079)
C6: at (0.915, 0.681, -1.020); force (0.565, 1.516, -0.799)
C7: at (-0.047, 1.615, -1.795); force (1.103, 1.318, 0.091)
N8: at (-1.097, 0.988, -2.292); force (-1.872, -1.695, -0.172)
O9: at (0.186, 2.812, -1.992); force (0.043, -1.314, 0.465)
H10: at (-0.985, -2.474, 2.824); force (-1.275, -2.538, 3.393)
H11: at (-1.110, -2.013, 1.160); force (0.249, -0.067, 0.910)
H12: at (0.675, -0.949, 3.330); force (-0.536, -0.159, -1.653)
H13: at (1.559, 0.477, 1.611); force (0.517, 0.516, 0.206)
H14: at (1.470, 0.103, -1.768); force (-0.292, -0.161, 0.130)
H15: at (1.635, 1.358, -0.584); force (0.178, 0.056, 0.291)
H16: at (-1.832, 1.544, -2.723); force (0.445, -0.320, 0.226)
H17: at (-1.302, 0.030, -1.926); force (0.199, 1.307, -0.534)